Geometry (computed, gas phase, Å, at the energy minimum)

33
C11H21N
H -1.63 3.19 1.02
H 2.07 -1.57 -3.30
H -0.83 1.36 -1.78
C 2.05 -1.39 -2.24
C -0.62 2.06 -0.97
H 3.02 -0.02 -0.80
H -1.26 2.03 2.28
H 0.43 0.06 -2.46
H -0.05 0.51 2.80
H -1.56 -1.45 2.91
H 0.05 2.95 1.52
C 1.05 -0.41 -1.71
H 2.84 0.67 -2.47
H -1.69 -0.77 -0.88
C 2.50 -0.05 -1.74
H -2.34 -2.50 0.75
C -1.37 -0.98 1.94
C -1.36 -2.04 0.84
N -0.81 1.42 0.32
H 0.77 -0.91 2.21
C -0.05 -0.21 1.99
H 1.10 -1.39 0.12
C -0.93 -1.46 -0.51
H 1.22 0.98 0.70
C -0.91 2.45 1.34
C 0.40 -0.71 -0.37
H -2.18 -0.28 1.76
H 0.39 2.46 -1.11
H -1.34 2.88 -1.07
C 0.25 0.45 0.64
H -0.82 -2.25 -1.24
H -0.65 -2.83 1.12
H 2.27 -2.26 -1.62

Structure: CN(C)[C@H]1CCCC[C@H]1C1CC1

28
C9H17NO
H -2.21 1.76 0.49
H 1.92 -0.35 1.14
H -1.69 2.53 1.98
C 1.79 -1.26 -0.80
H 1.23 -2.10 -2.70
H 0.23 -2.62 -1.36
C -1.85 -1.08 -0.18
C -0.26 -0.67 -2.10
H 1.25 2.10 1.92
H -0.82 2.86 0.48
H 0.61 -1.51 1.00
C 0.16 0.42 0.16
H -1.04 -1.05 -2.76
H 0.25 0.15 -2.63
C 0.52 1.39 2.34
C 1.14 -0.71 0.47
H 2.49 -2.06 -0.53
C -1.34 2.08 1.06
H -2.19 -0.80 0.82
C -0.90 -0.10 -0.84
H 0.01 1.88 3.17
C 0.75 -1.76 -1.78
O -2.24 -2.10 -0.71
H 1.07 0.55 2.75
N -0.47 0.96 1.37
H 2.38 -0.47 -1.26
H 0.72 1.22 -0.35
H -1.53 0.74 -1.13

Structure: CN(C)[C@H]1CCCC[C@H]1C=O

28
C9H17NO
H 1.86 0.25 0.18
C -0.37 -2.08 1.83
C 0.82 2.05 0.72
C -0.58 0.24 -1.13
H -1.64 2.02 -0.59
H 0.76 -3.38 -0.14
H -1.01 2.04 -2.22
H -1.26 -1.62 2.26
O -2.90 -0.03 -1.68
C -0.77 1.75 -1.20
H 1.73 2.55 1.06
H -1.09 0.15 0.93
H 1.23 0.24 1.83
H -0.51 -3.16 1.85
H 1.31 2.26 -1.36
C -1.79 -0.52 -1.61
H 1.00 -2.00 -1.21
C 0.47 2.48 -0.70
H 0.49 -1.83 2.45
H 0.02 2.35 1.40
C -0.25 -0.19 0.31
C 0.91 -2.30 -0.17
H 0.30 3.56 -0.74
H 0.26 -0.05 -1.77
C 1.00 0.54 0.80
H 1.86 -2.08 0.34
H -1.63 -1.57 -1.89
N -0.23 -1.65 0.45

Structure: CN(C)[C@H]1CCCC[C@@H]1C=O